Computed proton affinities of CC#CN(OC(C)=O)C(=O)O (isolated molecules, 298.15 K, ±2 kJ/mol):

ion formed: atom, proton affinity (kJ/mol)
- CC#CN(OC(C)=O)C(O)=[OH+]: O, 840.7